**Bond lengths and angles (computed, gas phase, atoms numbered as in the SMILES, hydrogens last)**

**C=Cc1ccc2ccc(CC)cc2n1**

bond: length (Å)
C1=C2: 1.336
C2-C3: 1.469
C3:C4: 1.422
C4:C5: 1.365
C5:C6: 1.414
C6:C7: 1.414
C7:C8: 1.370
C8:C9: 1.418
C9-C10: 1.503
C10-C11: 1.528
C9:C12: 1.374
C12:C13: 1.415
C13:N14: 1.362
N14:C3: 1.320
C13:C6: 1.415

angle: value (degrees)
C1-C2-C3: 126.1
C2-C3-C4: 122.1
C2-C3-N14: 115.3
C4-C3-N14: 122.7
C3-C4-C5: 119.3
C4-C5-C6: 119.4
C5-C6-C7: 123.4
C5-C6-C13: 117.4
C7-C6-C13: 119.1
C6-C7-C8: 120.3
C7-C8-C9: 121.2
C8-C9-C10: 119.5
C8-C9-C12: 119.0
C10-C9-C12: 121.4

**C=Cc1ccc2ccc(CO)nc2c1**

bond: length (Å)
C1=C2: 1.337
C2-C3: 1.467
C3:C4: 1.421
C4:C5: 1.368
C5:C6: 1.416
C6:C7: 1.415
C7:C8: 1.366
C8:C9: 1.417
C9-C10: 1.508
C10-O11: 1.400
C9:N12: 1.310
N12:C13: 1.366
C13:C14: 1.411
C14:C3: 1.379
C13:C6: 1.412

angle: value (degrees)
C1-C2-C3: 126.4
C2-C3-C4: 122.2
C2-C3-C14: 119.0
C4-C3-C14: 118.8
C3-C4-C5: 120.9
C4-C5-C6: 120.7
C5-C6-C7: 123.3
C5-C6-C13: 118.9
C7-C6-C13: 117.8
C6-C7-C8: 119.3
C7-C8-C9: 118.9
C8-C9-C10: 120.2
C8-C9-N12: 123.4
C10-C9-N12: 116.3

**C=Cc1ccc2ccc(Cl)nc2c1**

bond: length (Å)
C1=C2: 1.337
C2-C3: 1.467
C3:C4: 1.421
C4:C5: 1.367
C5:C6: 1.416
C6:C7: 1.413
C7:C8: 1.367
C8:C9: 1.415
C9-Cl10: 1.735
C9:N11: 1.297
N11:C12: 1.367
C12:C13: 1.412
C13:C3: 1.378
C12:C6: 1.413

angle: value (degrees)
C1-C2-C3: 126.5
C2-C3-C4: 122.2
C2-C3-C13: 118.9
C4-C3-C13: 118.9
C3-C4-C5: 121.0
C4-C5-C6: 120.6
C5-C6-C7: 123.3
C5-C6-C12: 118.9
C7-C6-C12: 117.8
C6-C7-C8: 119.5
C7-C8-C9: 117.5
C8-C9-Cl10: 117.2
C8-C9-N11: 125.7
Cl10-C9-N11: 117.1

**C=Cc1ccc2ccc(N(C)C)cc2n1**

bond: length (Å)
C1=C2: 1.335
C2-C3: 1.472
C3:C4: 1.417
C4:C5: 1.370
C5:C6: 1.407
C6:C7: 1.417
C7:C8: 1.365
C8:C9: 1.428
C9-N10: 1.400
N10-C11: 1.455
N10-C12: 1.447
C9:C13: 1.379
C13:C14: 1.417
C14:N15: 1.358
N15:C3: 1.322
C14:C6: 1.417

angle: value (degrees)
C1-C2-C3: 124.1
C2-C3-C4: 118.8
C2-C3-N15: 118.4
C4-C3-N15: 122.9
C3-C4-C5: 119.3
C4-C5-C6: 119.1
C5-C6-C7: 123.6
C5-C6-C14: 117.8
C7-C6-C14: 118.5
C6-C7-C8: 120.9
C7-C8-C9: 121.1
C8-C9-N10: 118.6
C8-C9-C13: 118.6
N10-C9-C13: 122.7

**C=Cc1ccc2ccc(N(C)C)nc2c1**

bond: length (Å)
C1=C2: 1.337
C2-C3: 1.467
C3:C4: 1.420
C4:C5: 1.369
C5:C6: 1.414
C6:C7: 1.415
C7:C8: 1.363
C8:C9: 1.433
C9-N10: 1.374
N10-C11: 1.448
N10-C12: 1.451
C9:N13: 1.320
N13:C14: 1.361
C14:C15: 1.414
C15:C3: 1.379
C14:C6: 1.412

angle: value (degrees)
C1-C2-C3: 126.6
C2-C3-C4: 122.2
C2-C3-C15: 118.8
C4-C3-C15: 119.1
C3-C4-C5: 120.5
C4-C5-C6: 120.8
C5-C6-C7: 123.6
C5-C6-C14: 119.4
C7-C6-C14: 117.0
C6-C7-C8: 120.1
C7-C8-C9: 118.9
C8-C9-N10: 120.1
C8-C9-N13: 122.4
N10-C9-N13: 117.4

**C=Cc1ccc2ccc(OC(C)=O)cc2n1**

bond: length (Å)
C1=C2: 1.335
C2-C3: 1.472
C3:C4: 1.419
C4:C5: 1.367
C5:C6: 1.411
C6:C7: 1.416
C7:C8: 1.368
C8:C9: 1.411
C9-O10: 1.391
O10-C11: 1.364
C11-C12: 1.497
C11=O13: 1.198
C9:C14: 1.364
C14:C15: 1.417
C15:N16: 1.357
N16:C3: 1.320
C15:C6: 1.418

angle: value (degrees)
C1-C2-C3: 123.9
C2-C3-C4: 119.0
C2-C3-N16: 118.3
C4-C3-N16: 122.7
C3-C4-C5: 119.5
C4-C5-C6: 119.2
C5-C6-C7: 123.2
C5-C6-C15: 117.4
C7-C6-C15: 119.5
C6-C7-C8: 120.7
C7-C8-C9: 119.0
C8-C9-O10: 119.9
C8-C9-C14: 122.2
O10-C9-C14: 117.7